# Calculated geometry and vibrations (gas phase, Å, at the energy minimum)

## Fc1ccc(/C=C/CCl)cc1, C9H8ClF

Vibrational wavenumbers, cm⁻¹: 24, 57, 89, 131, 210, 269, 315, 382, 406, 424, 452, 523, 562, 646, 704, 731, 785, 826, 831, 862, 872, 938, 957, 976, 989, 1033, 1103, 1116, 1179, 1183, 1234, 1271, 1281, 1310, 1324, 1336, 1362, 1446, 1492, 1553, 1637, 1657, 1707, 3090, 3143, 3152, 3175, 3183, 3196, 3217, 3217
Zero-point energy: 380.1 kJ/mol
Entropy at 298.15 K (vibrations below 60 cm^-1 counted as 60): 421.3 J/(mol K)
Rotational constants (GHz): 3.634, 0.310, 0.293

19
Fc1ccc(/C=C/CCl)cc1 C9H8ClF
F -4.2714 -0.5203 1.0742
C -3.0040 -0.2872 0.6985
C -1.9797 -0.9351 1.3691
C -0.6718 -0.6969 0.9757
C -0.3824 0.1765 -0.0789
C 0.9860 0.4388 -0.5364
C 2.0769 -0.2647 -0.2151
C 3.4243 0.0670 -0.7422
Cl 4.5360 0.5196 0.5984
C -1.4453 0.8214 -0.7159
C -2.7632 0.5932 -0.3378
H -2.2130 -1.6051 2.1829
H 0.1312 -1.1885 1.5063
H 1.0990 1.2793 -1.2140
H 2.0184 -1.1194 0.4472
H 3.3934 0.9118 -1.4233
H 3.8931 -0.7815 -1.2323
H -1.2380 1.5075 -1.5264
H -3.5894 1.0837 -0.8301

## Fc1ccc(/C=C\CCl)cc1, C9H8ClF

Vibrational wavenumbers, cm⁻¹: 46, 65, 105, 155, 216, 311, 329, 410, 420, 429, 478, 542, 615, 648, 687, 729, 776, 800, 836, 850, 868, 938, 966, 992, 996, 1034, 1049, 1116, 1180, 1186, 1219, 1267, 1272, 1290, 1320, 1335, 1431, 1447, 1500, 1552, 1633, 1656, 1692, 3101, 3152, 3164, 3184, 3185, 3195, 3217, 3218
Zero-point energy: 381.6 kJ/mol
Entropy at 298.15 K (vibrations below 60 cm^-1 counted as 60): 414.5 J/(mol K)
Rotational constants (GHz): 2.056, 0.464, 0.391

19
Fc1ccc(/C=C\CCl)cc1 C9H8ClF
F 1.3842 2.9093 2.4916
C 0.7421 1.9952 1.7471
C 1.3449 0.7717 1.5230
C 0.6737 -0.1713 0.7534
C -0.5835 0.1088 0.2082
C -1.3258 -0.8694 -0.6023
C -0.8290 -1.7056 -1.5241
C 0.5867 -1.7529 -1.9757
Cl 1.4619 -3.1486 -1.2424
C -1.1677 1.3501 0.4811
C -0.5086 2.3049 1.2431
H 2.3123 0.5633 1.9545
H 1.1200 -1.1444 0.6041
H -2.3970 -0.8935 -0.4376
H -1.5075 -2.3912 -2.0149
H 0.6514 -1.9063 -3.0481
H 1.1393 -0.8616 -1.6985
H -2.1492 1.5730 0.0846
H -0.9483 3.2683 1.4529

## Fc1ccc(/C=C/[SiH3])cc1, C8H9FSi

Vibrational wavenumbers, cm⁻¹: 29, 76, 106, 133, 194, 230, 344, 364, 420, 428, 506, 525, 633, 642, 650, 724, 773, 820, 827, 829, 866, 872, 948, 954, 959, 976, 976, 1015, 1032, 1112, 1177, 1216, 1246, 1272, 1320, 1323, 1360, 1444, 1550, 1629, 1655, 1657, 2244, 2248, 2253, 3125, 3134, 3183, 3198, 3218, 3218
Zero-point energy: 368.7 kJ/mol
Entropy at 298.15 K (vibrations below 60 cm^-1 counted as 60): 414.4 J/(mol K)
Rotational constants (GHz): 4.811, 0.417, 0.386

19
Fc1ccc(/C=C/[SiH3])cc1 C8H9FSi
F 3.2079 2.8925 1.3145
C 2.2776 2.0444 0.8496
C 1.3745 1.4914 1.7429
C 0.4159 0.6140 1.2617
C 0.3536 0.2859 -0.0974
C -0.6420 -0.6422 -0.6488
C -1.5722 -1.3337 0.0311
Si -2.7756 -2.4606 -0.8089
C 1.2812 0.8706 -0.9628
C 2.2504 1.7528 -0.4999
H 1.4311 1.7511 2.7892
H -0.2922 0.1829 1.9544
H -0.5918 -0.7612 -1.7278
H -1.6191 -1.2190 1.1102
H -4.1632 -2.0093 -0.5802
H -2.6618 -3.8387 -0.2903
H -2.4914 -2.4557 -2.2577
H 1.2454 0.6285 -2.0166
H 2.9718 2.2062 -1.1629

## Fc1ccc(/C=C\[SiH3])cc1, C8H9FSi

Vibrational wavenumbers, cm⁻¹: 44, 93, 131, 177, 213, 283, 380, 402, 419, 427, 509, 563, 631, 644, 674, 714, 721, 766, 813, 833, 852, 875, 946, 960, 963, 974, 982, 1011, 1033, 1115, 1174, 1178, 1241, 1269, 1320, 1332, 1402, 1440, 1549, 1624, 1648, 1657, 2233, 2254, 2260, 3120, 3141, 3184, 3189, 3216, 3217
Zero-point energy: 369.6 kJ/mol
Entropy at 298.15 K (vibrations below 60 cm^-1 counted as 60): 405.1 J/(mol K)
Rotational constants (GHz): 2.650, 0.592, 0.507

19
Fc1ccc(/C=C\[SiH3])cc1 C8H9FSi
F -3.2763 -0.6062 -2.3365
C -2.2224 -0.1756 -1.6253
C -1.9795 -0.7366 -0.3852
C -0.8853 -0.2875 0.3437
C -0.0405 0.7049 -0.1608
C 1.1374 1.1852 0.5742
C 1.9399 0.4627 1.3759
Si 1.9127 -1.3685 1.7038
C -0.3417 1.2656 -1.4062
C -1.4256 0.8249 -2.1523
H -2.6419 -1.4986 -0.0028
H -0.7123 -0.6918 1.3316
H 1.3744 2.2330 0.4134
H 2.7564 1.0112 1.8362
H 1.4708 -2.1194 0.5139
H 1.0180 -1.7142 2.8295
H 3.2822 -1.7802 2.0684
H 0.2925 2.0483 -1.8011
H -1.6588 1.2427 -3.1203

## Fc1ccc(/C=C\c2ccc(F)cc2)cc1, C14H10F2

Vibrational wavenumbers, cm⁻¹: 27, 30, 59, 111, 136, 199, 213, 322, 323, 408, 408, 419, 426, 444, 448, 501, 509, 566, 633, 644, 669, 713, 717, 738, 765, 812, 831, 831, 846, 853, 856, 900, 960, 965, 980, 982, 989, 1034, 1034, 1112, 1113, 1172, 1176, 1178, 1229, 1251, 1266, 1268, 1308, 1319, 1326, 1336, 1428, 1438, 1453, 1547, 1554, 1631, 1636, 1654, 1657, 1687, 3143, 3162, 3183, 3184, 3200, 3200, 3217, 3218, 3218, 3218
Zero-point energy: 520.3 kJ/mol
Entropy at 298.15 K (vibrations below 60 cm^-1 counted as 60): 466.6 J/(mol K)
Rotational constants (GHz): 0.990, 0.277, 0.232

26
Fc1ccc(/C=C\c2ccc(F)cc2)cc1 C14H10F2
F 2.9740 2.4326 2.9085
C 2.4562 1.9533 1.7658
C 3.3135 1.4866 0.7877
C 2.7648 0.9979 -0.3921
C 1.3820 0.9565 -0.5872
C 0.8445 0.4438 -1.8593
C -0.2518 -0.3070 -2.0503
C -1.1354 -0.8992 -1.0312
C -0.6365 -1.4737 0.1423
C -1.4883 -2.0480 1.0755
C -2.8490 -2.0445 0.8225
F -3.6776 -2.5970 1.7239
C -3.3824 -1.5032 -0.3316
C -2.5132 -0.9402 -1.2584
C 0.5517 1.4557 0.4213
C 1.0818 1.9551 1.6027
H 4.3804 1.5130 0.9500
H 3.4212 0.6333 -1.1709
H 1.4066 0.7242 -2.7429
H -0.5268 -0.5202 -3.0772
H 0.4285 -1.4758 0.3232
H -1.1138 -2.4999 1.9818
H -4.4491 -1.5309 -0.4962
H -2.9123 -0.5167 -2.1704
H -0.5190 1.4575 0.2771
H 0.4502 2.3468 2.3857

## N#C/C=C/B(O)O, C3H4BNO2

Vibrational wavenumbers, cm⁻¹: 81, 116, 122, 233, 369, 418, 482, 515, 553, 570, 658, 849, 850, 986, 1010, 1012, 1030, 1241, 1330, 1380, 1447, 1657, 2273, 3153, 3194, 3865, 3896
Zero-point energy: 199.1 kJ/mol
Entropy at 298.15 K (vibrations below 60 cm^-1 counted as 60): 355.4 J/(mol K)
Rotational constants (GHz): 8.999, 1.144, 1.015

11
N#C/C=C/B(O)O C3H4BNO2
N 3.7387 0.3145 -0.2875
C 2.5844 0.3679 -0.3718
C 1.1590 0.4418 -0.4850
C 0.3337 -0.2600 0.3067
B -1.2196 -0.1541 0.1519
O -1.7084 0.6602 -0.8176
O -2.0952 -0.8383 0.9405
H 0.7692 1.0991 -1.2504
H 0.7836 -0.9026 1.0559
H -2.6673 0.6633 -0.8426
H -1.6781 -1.3917 1.6000